# Computed geometry (isolated molecules, Å, at the energy minimum)

## C(#C[C@H]1CCCCN1)[C@@H]1CCS[C@@H](CCn2ccnc2)C1, C17H25N3S

Rotational constants (GHz): 0.586, 0.086, 0.081

46
C(#C[C@H]1CCCCN1)[C@@H]1CCS[C@@H](CCn2ccnc2)C1
C 0.553 0.950 -0.445
C 1.386 1.824 -0.425
C 2.402 2.877 -0.398
C 2.926 3.201 -1.797
C 3.970 4.310 -1.722
C 3.417 5.526 -0.987
C 2.865 5.117 0.369
N 1.839 4.096 0.184
C -0.497 -0.069 -0.458
C -1.418 0.123 -1.668
C -2.484 -0.957 -1.756
S -3.590 -0.964 -0.325
C -2.343 -1.110 0.991
C -1.746 -2.514 1.078
C -2.763 -3.545 1.543
N -2.231 -4.891 1.501
C -1.269 -5.425 2.324
C -1.023 -6.681 1.840
N -1.803 -6.933 0.737
C -2.507 -5.838 0.566
C -1.278 -0.022 0.862
H 3.254 2.512 0.200
H 2.079 3.516 -2.409
H 3.347 2.298 -2.242
H 4.301 4.584 -2.724
H 4.849 3.937 -1.187
H 2.609 5.974 -1.571
H 4.194 6.281 -0.858
H 2.412 5.969 0.873
H 3.695 4.757 0.998
H 1.401 3.871 1.068
H -0.013 -1.048 -0.547
H -0.815 0.112 -2.578
H -1.892 1.104 -1.598
H -3.134 -0.792 -2.614
H -2.029 -1.942 -1.877
H -2.912 -0.915 1.904
H -1.352 -2.827 0.110
H -0.901 -2.498 1.772
H -3.090 -3.326 2.561
H -3.640 -3.516 0.899
H -0.868 -4.879 3.159
H -0.337 -7.415 2.223
H -3.237 -5.670 -0.209
H -1.752 0.958 0.945
H -0.574 -0.118 1.692

## C#CCCC(=O)C[C@H](O)C(=O)OC, C9H12O4

Rotational constants (GHz): 1.211, 0.493, 0.397

25
C#CCCC(=O)C[C@H](O)C(=O)OC
C -2.993 2.230 1.347
C -1.834 2.278 1.674
C -0.432 2.289 2.084
C 0.143 0.879 2.162
C 0.356 0.256 0.802
O 0.408 0.921 -0.208
C 0.507 -1.249 0.763
C 1.383 -1.718 -0.384
O 2.711 -1.323 -0.152
C 0.937 -1.201 -1.738
O 1.705 -0.719 -2.533
O -0.357 -1.415 -1.960
C -0.837 -0.891 -3.205
H -4.013 2.206 1.054
H -0.347 2.775 3.056
H 0.147 2.872 1.368
H 1.124 0.892 2.647
H -0.492 0.227 2.764
H -0.497 -1.672 0.674
H 0.932 -1.608 1.700
H 1.322 -2.811 -0.439
H 3.015 -0.919 -0.976
H -0.695 0.187 -3.224
H -1.890 -1.142 -3.241
H -0.302 -1.343 -4.036

## COC(=O)CC(=O)N(C)CC1CC1, C9H15NO3

Rotational constants (GHz): 1.472, 0.434, 0.409

28
COC(=O)CC(=O)N(C)CC1CC1
C 0.583 1.270 -4.194
O 0.642 1.971 -2.945
C 0.467 1.196 -1.865
O 0.256 0.012 -1.919
C 0.572 2.013 -0.603
C 0.623 1.146 0.642
O 1.695 0.978 1.205
N -0.542 0.616 1.096
C -1.778 0.606 0.341
C -0.480 -0.311 2.221
C -0.493 -1.753 1.793
C 0.313 -2.745 2.583
C 0.761 -2.332 1.208
H 1.345 0.495 -4.225
H -0.394 0.814 -4.325
H 0.764 2.018 -4.955
H -0.245 2.734 -0.589
H 1.502 2.575 -0.633
H -1.851 -0.272 -0.301
H -2.611 0.605 1.043
H -1.867 1.494 -0.278
H 0.438 -0.094 2.760
H -1.328 -0.096 2.876
H -1.427 -2.117 1.386
H 0.875 -2.370 3.426
H -0.090 -3.738 2.711
H 1.611 -1.670 1.135
H 0.660 -3.046 0.406

## NCBCCF, C3H9BFN

Rotational constants (GHz): 7.648, 1.495, 1.473

15
NCBCCF
N -1.757 0.740 1.263
C -0.324 0.997 1.409
B 0.612 0.191 0.460
C 0.102 -0.853 -0.587
C 1.027 -1.057 -1.761
F 1.163 0.155 -2.441
H -2.294 1.346 1.868
H -2.056 0.942 0.319
H -0.041 2.059 1.318
H -0.021 0.730 2.429
H 1.790 0.349 0.591
H -0.917 -0.668 -0.928
H 0.047 -1.795 -0.020
H 0.646 -1.780 -2.481
H 2.023 -1.356 -1.438